Geometry, computed (isolated molecules, Å, at the energy minimum):

**N#C[C@](N)(CC(=O)O)C[C@H]1CO1, C7H10N2O3**

22
C7H10N2O3
H 0.40 -2.14 -1.81
C 0.37 -1.05 -1.70
C -0.87 -0.54 -2.42
O -2.03 -0.71 -1.78
H 0.04 2.84 2.87
N -0.68 -1.38 0.48
H -0.46 -2.37 0.61
H -0.84 -0.97 1.39
H 1.24 -0.65 -2.22
H 1.53 1.14 1.79
N 2.76 -1.48 0.73
C 0.42 -0.70 -0.21
C 0.52 1.25 1.41
H 0.98 1.33 -0.66
H -1.17 2.66 1.50
O -0.81 -0.03 -3.51
O -0.48 0.84 2.36
H -0.73 1.10 -0.31
C 1.74 -1.13 0.31
C -0.35 2.23 2.06
C 0.28 0.82 -0.00
H -1.84 -1.07 -0.88

Rotational constants (GHz): 1.264, 0.683, 0.541

**N#C[C@](N)(CC(=O)O)Cc1ccccc1, C11H12N2O2**

27
C11H12N2O2
H -2.67 0.68 -4.79
C 2.05 0.63 2.82
C -0.49 0.12 -1.01
O -2.40 1.50 -2.69
H -0.05 -1.75 3.99
N -2.68 -0.86 0.08
H 0.55 -1.74 -0.73
C 0.48 -1.13 3.28
N -0.28 1.53 -0.73
C 1.84 0.45 1.45
C 0.72 -0.69 -0.49
O -1.93 0.17 -4.43
H -0.17 1.67 0.27
H 0.34 0.31 -2.97
H 1.59 -0.34 -1.04
C -1.73 -0.42 -0.40
H 2.74 1.39 3.16
H -1.08 2.06 -1.04
H -0.63 -1.14 -2.77
H 1.52 -0.02 4.79
C 0.28 -1.31 1.92
C 0.96 -0.52 0.99
H 2.38 1.07 0.74
C -0.57 -0.08 -2.53
C -1.73 0.63 -3.18
H -0.41 -2.07 1.57
C 1.37 -0.16 3.73

Rotational constants (GHz): 1.579, 0.310, 0.291

**N#C[C@](N)(CC(=O)O)c1ccc([N+](=O)[O-])cc1, C10H9N3O4**

26
C10H9N3O4
H -1.98 -0.24 1.92
H 1.90 0.83 0.84
H -0.89 -2.84 -2.00
C 1.29 0.29 1.56
O -0.74 -0.52 -5.08
C 1.67 0.72 2.95
O 3.00 0.81 3.08
C -0.50 0.48 -2.58
H -0.46 1.17 -3.41
C -0.68 -0.87 -2.81
C -0.53 1.92 1.35
C -0.42 0.02 -0.21
C -0.20 0.47 1.23
N -1.00 -0.35 2.13
C -0.37 0.93 -1.27
H 3.18 1.07 3.99
C -0.61 -1.34 -0.47
H -0.24 1.98 -1.08
N -0.79 3.04 1.44
H 1.52 -0.77 1.46
O -0.99 -2.54 -4.36
N -0.81 -1.35 -4.19
C -0.74 -1.79 -1.77
H -0.65 -2.03 0.36
O 0.90 0.95 3.85
H -0.85 -0.03 3.08

Rotational constants (GHz): 1.161, 0.213, 0.204

**N#C[C@](N)(CC(F)(F)F)B(O)O, C4H6BF3N2O2**

18
C4H6BF3N2O2
H -0.82 0.00 -2.26
F 2.16 -0.60 -1.50
O -0.35 0.60 2.22
C 0.44 -1.19 0.01
H -1.08 2.39 -0.28
F 2.05 0.51 0.34
C -0.62 -0.09 -0.21
N -0.57 0.62 -1.50
H 0.28 -2.03 -0.67
H 0.37 0.95 -1.68
O -0.89 2.31 0.67
H 0.36 -1.55 1.03
C 1.85 -0.71 -0.19
H -0.41 1.31 2.87
C -1.93 -0.74 -0.12
N -2.96 -1.26 -0.05
F 2.73 -1.54 0.35
B -0.61 1.02 0.96

Rotational constants (GHz): 1.289, 0.704, 0.622

**N#C[C@](N)(CC(F)F)C(=O)O, C5H6F2N2O2**

17
C5H6F2N2O2
C 0.06 -1.93 -0.00
C 0.18 0.58 -0.27
H -1.71 1.09 2.28
N -0.72 2.53 -1.79
H 1.13 -2.06 -0.06
F -0.28 -1.84 1.31
H -1.55 -0.69 -0.65
N 1.63 0.48 -0.33
C -0.35 1.68 -1.10
H -0.22 -0.86 -1.81
O -1.53 0.86 1.36
O 0.58 1.21 2.03
H 1.96 0.72 -1.25
H 2.04 1.11 0.34
F -0.55 -3.05 -0.49
C -0.46 -0.73 -0.75
C -0.21 0.91 1.19

Rotational constants (GHz): 1.523, 0.860, 0.722

**N#C[C@](N)(CC(F)F)OC(F)(F)F, C5H5F5N2O**

18
C5H5F5N2O
N 1.34 -2.19 -1.70
H -0.70 2.24 0.09
F 2.31 0.77 2.08
H -0.11 0.81 -1.88
C -1.42 1.61 -0.43
O 0.87 0.39 0.52
C 0.75 -1.46 -1.03
F 1.74 -1.28 1.72
H -0.43 -1.90 1.24
F -2.35 1.20 0.48
C -0.80 0.42 -1.13
H -1.59 -0.14 -1.63
F -2.07 2.36 -1.34
N -0.91 -1.27 0.62
C -0.04 -0.52 -0.20
H -1.55 -0.68 1.13
F 2.99 -0.25 0.31
C 1.96 -0.10 1.14

Rotational constants (GHz): 1.183, 0.525, 0.457